Tautomers, calculated (gas phase, 298.15 K, from a machine-learned potential, ±0.4 kcal/mol):

tautomer A,tautomer B,ΔH (A to B) (kcal/mol),ΔG (A to B) (kcal/mol),B at equilibrium (%)
COC(=O)NCSC,COC(O)=NCSC,18.2,18.9,<1
CC(=O)OCC(=O)OC(=O)CS(C)=O,CC(=O)OCC(=O)OC(O)=CS(C)=O,12.0,11.5,<1
CC(=O)OCC(=O)OC(=O)CS(C)=O,CC(=O)OC=C(O)OC(O)=CS(C)=O,35.1,34.3,<1
CC(=O)OCC(=O)OC(=O)CS(C)=O,C=C(O)OCC(=O)OC(O)=CS(C)=O,40.4,40.0,<1
CC(=O)OCC(=O)OC(=O)CS(C)=O,C=C(O)OC=C(O)OC(=O)CS(C)=O,45.9,46.6,<1
CC(=O)NC=CC1CC1,C=C(O)NC=CC1CC1,24.2,24.5,<1
CC(=O)NC=CC1CC1,C=C(O)N=CCC1CC1,22.7,23.4,<1
CC(=O)NC=CC1CC1,CC(O)=NC=CC1CC1,11.3,11.5,<1
CC(=O)NC=CC1CC1,CC(=O)N=CCC1CC1,7.5,7.4,<1